Computed conformers (gas phase, atoms numbered as in the SMILES, hydrogens last, ±0.1 kcal/mol)

NS(=O)(=O)CN[C@H]1CCCNC1

conformer	shape	ΔE (kcal/mol)
1	H13-N1-S2-O3 133°; N1-S2-C5-N6 172°; S2-C5-N6-C7 67°; C5-N6-C7-C8 134°; N6 on C7 axial	0.00
2	H13-N1-S2-O3 -125°; N1-S2-C5-N6 167°; S2-C5-N6-C7 63°; C5-N6-C7-C8 59°; N6 on C7 equatorial	0.67
3	H13-N1-S2-O3 0°; N1-S2-C5-N6 167°; S2-C5-N6-C7 62°; C5-N6-C7-C8 56°; N6 on C7 axial	0.86
4	H13-N1-S2-O3 -1°; N1-S2-C5-N6 55°; S2-C5-N6-C7 65°; C5-N6-C7-C8 54°; N6 on C7 equatorial	0.91
5	H13-N1-S2-O3 2°; N1-S2-C5-N6 80°; S2-C5-N6-C7 -66°; C5-N6-C7-C8 177°; N6 on C7 equatorial	1.26

NS(=O)(=O)CNc1ncc(Br)nn1

conformer	shape	ΔE (kcal/mol)
1	H14-N1-S2-O3 -146°; N1-S2-C5-N6 60°; S2-C5-N6-C7 -94°; C5-N6-C7-N8 165°	0.00
2	H14-N1-S2-O3 -4°; N1-S2-C5-N6 60°; S2-C5-N6-C7 -94°; C5-N6-C7-N8 -22°	0.32
3	H14-N1-S2-O3 1°; N1-S2-C5-N6 -61°; S2-C5-N6-C7 -81°; C5-N6-C7-N8 -25°	0.50
4	H14-N1-S2-O3 3°; N1-S2-C5-N6 177°; S2-C5-N6-C7 -89°; C5-N6-C7-N8 163°	1.30
5	H14-N1-S2-O3 0°; N1-S2-C5-N6 -180°; S2-C5-N6-C7 -87°; C5-N6-C7-N8 -21°	1.46

19
NS(=O)(=O)CNc1ncc(Br)nn1 conformer 1, 0.00 kcal/mol
N -0.4759 -2.0621 -0.6956
S 0.1797 -1.5353 -2.0997
O 1.5582 -1.9142 -2.0643
O -0.6673 -1.8671 -3.1984
C 0.1183 0.2448 -1.9207
N 0.8704 0.6942 -0.7938
C 0.2984 0.9012 0.4260
N 1.1588 1.0202 1.4592
C 0.5970 1.2634 2.6197
C -0.7969 1.3782 2.7182
Br -1.5952 1.7210 4.3825
N -1.5841 1.2495 1.6752
N -1.0309 1.0021 0.4883
H -1.4374 -2.3530 -0.7940
H 0.1129 -2.7489 -0.2484
H 0.5306 0.6274 -2.8529
H -0.9218 0.5397 -1.8231
H 1.8515 0.4696 -0.7659
H 1.2337 1.3693 3.4878

19
NS(=O)(=O)CNc1ncc(Br)nn1 conformer 2, 0.32 kcal/mol
N -0.7171 -0.3518 -2.0277
S -0.5615 -1.9272 -1.6024
O 0.2347 -2.6033 -2.5738
O -1.8620 -2.3871 -1.2280
C 0.4051 -1.8377 -0.0979
N -0.2583 -1.0779 0.9121
C -0.0213 0.2543 1.0886
N 1.1318 0.7645 0.6232
C 1.3186 2.0398 0.8886
C 0.3571 2.7588 1.6034
Br 0.6280 4.5765 1.9874
N -0.7630 2.2052 2.0209
N -0.9711 0.9214 1.7578
H -0.1845 -0.1253 -2.8545
H -1.6867 -0.0769 -2.0858
H 0.5395 -2.8747 0.2055
H 1.3654 -1.3927 -0.3384
H -1.1839 -1.3738 1.1808
H 2.2293 2.5079 0.5402

19
NS(=O)(=O)CNc1ncc(Br)nn1 conformer 3, 0.50 kcal/mol
N -0.9363 1.9835 2.1038
S 0.3812 0.9983 2.0062
O 1.3680 1.4561 2.9299
O -0.1038 -0.3443 2.0035
C 0.9886 1.3704 0.3601
N 0.0296 1.0690 -0.6522
C -0.1416 -0.2093 -1.1132
N 0.8870 -1.0652 -1.0005
C 0.6608 -2.2644 -1.4901
C -0.5703 -2.5610 -2.0844
Br -0.8915 -4.2749 -2.7799
N -1.5351 -1.6709 -2.1805
N -1.3274 -0.4587 -1.6778
H -0.7942 2.7256 2.7741
H -1.7738 1.4489 2.2876
H 1.2497 2.4255 0.3535
H 1.8812 0.7632 0.2338
H -0.8196 1.6119 -0.6505
H 1.4475 -3.0036 -1.4234

19
NS(=O)(=O)CNc1ncc(Br)nn1 conformer 4, 1.30 kcal/mol
N 2.2473 2.4803 -1.1843
S 1.3109 1.1585 -1.4371
O -0.0616 1.5469 -1.4344
O 1.8759 0.4273 -2.5284
C 1.6159 0.2003 0.0483
N 0.8069 -0.9784 0.0401
C -0.4583 -0.9815 0.5584
N -1.2378 -2.0163 0.1848
C -2.4392 -2.0183 0.7128
C -2.8219 -0.9993 1.5959
Br -4.5454 -1.0002 2.3407
N -2.0084 -0.0267 1.9374
N -0.7870 -0.0066 1.4058
H 1.6940 3.3095 -1.0233
H 2.9333 2.5944 -1.9158
H 1.3645 0.8185 0.9047
H 2.6750 -0.0458 0.0478
H 0.9513 -1.6419 -0.7039
H -3.1154 -2.8207 0.4505

NS(=O)(=O)CNc1ncncn1

conformer	shape	ΔE (kcal/mol)
1	H13-N1-S2-O3 -9°; N1-S2-C5-N6 61°; S2-C5-N6-C7 -99°; C5-N6-C7-N8 -14°	0.00
2	H13-N1-S2-O3 -53°; N1-S2-C5-N6 60°; S2-C5-N6-C7 -96°; C5-N6-C7-N8 -5°	0.11
3	H13-N1-S2-O3 -125°; N1-S2-C5-N6 -59°; S2-C5-N6-C7 -89°; C5-N6-C7-N8 -17°	0.75
4	H13-N1-S2-O3 133°; N1-S2-C5-N6 -179°; S2-C5-N6-C7 -96°; C5-N6-C7-N8 -14°	1.33

19
NS(=O)(=O)CNc1ncncn1 conformer 1, 0.00 kcal/mol
N -2.0040 0.5216 0.8664
S -2.3146 0.7247 -0.7268
O -2.9047 -0.4910 -1.1933
O -2.9283 1.9957 -0.9340
C -0.6786 0.8134 -1.4456
N 0.0555 -0.3886 -1.2206
C 0.9798 -0.5148 -0.2365
N 1.4242 0.5909 0.3731
C 2.3490 0.3625 1.2971
N 2.8448 -0.8208 1.6519
C 2.3200 -1.8403 0.9669
N 1.3966 -1.7647 0.0220
H -2.4165 -0.3256 1.2262
H -2.2157 1.3434 1.4120
H -0.8512 0.9904 -2.5062
H -0.1575 1.6565 -1.0029
H -0.3194 -1.2539 -1.5728
H 2.7372 1.2309 1.8136
H 2.6836 -2.8304 1.2094

19
NS(=O)(=O)CNc1ncncn1 conformer 2, 0.11 kcal/mol
N 0.1788 -1.9406 -1.3612
S -1.0713 -1.1556 -2.0467
O -2.1474 -2.0790 -2.1681
O -0.5339 -0.4511 -3.1647
C -1.6080 0.0850 -0.8643
N -0.5671 1.0093 -0.5476
C 0.2363 0.8930 0.5338
N -0.0100 -0.0852 1.4167
C 0.8055 -0.0805 2.4668
N 1.8102 0.7608 2.6904
C 1.9655 1.6702 1.7223
N 1.2274 1.7957 0.6325
H -0.0490 -2.4033 -0.4933
H 1.0277 -1.3966 -1.3262
H -2.4470 0.5866 -1.3429
H -1.9422 -0.4278 0.0324
H -0.2834 1.6878 -1.2338
H 0.6317 -0.8457 3.2125
H 2.7761 2.3769 1.8415

19
NS(=O)(=O)CNc1ncncn1 conformer 3, 0.75 kcal/mol
N -0.8439 2.5724 1.2870
S 0.3215 1.4902 1.7253
O 1.2749 2.1563 2.5525
O -0.3494 0.2990 2.1321
C 1.1266 1.1751 0.1553
N 0.2244 0.6496 -0.8144
C -0.0044 -0.6840 -0.9538
N 0.8645 -1.5401 -0.4084
C 0.5648 -2.8161 -0.6153
N -0.4784 -3.2868 -1.2962
C -1.2586 -2.3283 -1.7996
N -1.0869 -1.0214 -1.6702
H -1.7617 2.2272 1.5295
H -0.6605 3.4868 1.6746
H 1.9111 0.4526 0.3663
H 1.5580 2.1193 -0.1674
H -0.5197 1.2415 -1.1441
H 1.2392 -3.5449 -0.1850
H -2.1219 -2.6483 -2.3680

19
NS(=O)(=O)CNc1ncncn1 conformer 4, 1.33 kcal/mol
N -1.5355 -1.7926 -2.5895
S -1.5159 -0.5308 -1.5418
O -2.8653 -0.2498 -1.1618
O -0.6595 0.4832 -2.0631
C -0.7199 -1.2577 -0.1096
N -0.6411 -0.2922 0.9386
C 0.4616 0.4720 1.1531
N 1.6035 0.1317 0.5465
C 2.6264 0.9245 0.8415
N 2.6075 1.9773 1.6553
C 1.4099 2.2022 2.2019
N 0.3062 1.5002 2.0007
H -0.9626 -1.6156 -3.4013
H -2.4768 -2.0753 -2.8187
H -1.3231 -2.1155 0.1795
H 0.2790 -1.5677 -0.4013
H -1.4958 0.0744 1.3245
H 3.5706 0.6872 0.3689
H 1.3307 3.0445 2.8766

NS(=O)(=O)COC(=O)c1ccnc(C(=O)O)c1S

conformer	shape	ΔE (kcal/mol)
1	H19-N1-S2-O3 -118°; N1-S2-C5-O6 -59°; S2-C5-O6-C7 101°; C5-O6-C7-O8 7°; O6-C7-C9-C10 11°; hydrogen bond O16-H···N12 1.86 Å	0.00
2	H19-N1-S2-O3 -147°; N1-S2-C5-O6 61°; S2-C5-O6-C7 -102°; C5-O6-C7-O8 -9°; O6-C7-C9-C10 -28°; hydrogen bond O16-H···N12 1.93 Å	1.64
3	H19-N1-S2-O3 4°; N1-S2-C5-O6 169°; S2-C5-O6-C7 -98°; C5-O6-C7-O8 -4°; O6-C7-C9-C10 -142°; hydrogen bond O16-H···N12 1.87 Å	2.18
4	H19-N1-S2-O3 -131°; N1-S2-C5-O6 65°; S2-C5-O6-C7 177°; C5-O6-C7-O8 3°; O6-C7-C9-C10 28°; hydrogen bond O16-H···N12 1.93 Å	2.57
5	H19-N1-S2-O3 -3°; N1-S2-C5-O6 179°; S2-C5-O6-C7 178°; C5-O6-C7-O8 -2°; O6-C7-C9-C10 154°; hydrogen bond O16-H···N12 1.86 Å	3.33

NS(=O)(=O)COC(=O)n1ncc(S(N)(=O)=O)c1O

conformer	shape	ΔE (kcal/mol)
1	H19-N1-S2-O3 3°; N1-S2-C5-O6 64°; S2-C5-O6-C7 96°; C5-O6-C7-O8 10°; O6-C7-N9-N10 2°; hydrogen bond O18-H···O8 1.82 Å	0.00
2	H19-N1-S2-O3 -11°; N1-S2-C5-O6 -63°; S2-C5-O6-C7 -98°; C5-O6-C7-O8 -14°; O6-C7-N9-N10 -11°; hydrogen bond O18-H···O15 1.84 Å	0.40
3	H19-N1-S2-O3 -51°; N1-S2-C5-O6 -55°; S2-C5-O6-C7 -98°; C5-O6-C7-O8 -21°; O6-C7-N9-N10 162°; hydrogen bond O18-H···O16 1.77 Å	0.56
4	H19-N1-S2-O3 -8°; N1-S2-C5-O6 -59°; S2-C5-O6-C7 170°; C5-O6-C7-O8 3°; O6-C7-N9-N10 -176°; hydrogen bond O18-H···O15 1.81 Å	2.02
5	H19-N1-S2-O3 129°; N1-S2-C5-O6 -65°; S2-C5-O6-C7 -96°; C5-O6-C7-O8 -11°; O6-C7-N9-N10 -3°; hydrogen bond O18-H···O8 1.83 Å	2.19

NS(=O)(=O)COC1(S(=O)(=O)C/C=N/c2nnno2)CC1

conformer	shape	ΔE (kcal/mol)
1	H21-N1-S2-O3 -4°; N1-S2-C5-O6 -68°; S2-C5-O6-C7 170°; C5-O6-C7-S8 -87°; O6-C7-S8-O9 177°; hydrogen bond N1-H···N15 2.04 Å	0.00
2	H21-N1-S2-O3 -136°; N1-S2-C5-O6 -61°; S2-C5-O6-C7 -116°; C5-O6-C7-S8 -85°; O6-C7-S8-O9 51°	1.60
3	H21-N1-S2-O3 -1°; N1-S2-C5-O6 -61°; S2-C5-O6-C7 -115°; C5-O6-C7-S8 -85°; O6-C7-S8-O9 -172°	2.92
4	H21-N1-S2-O3 -123°; N1-S2-C5-O6 171°; S2-C5-O6-C7 -139°; C5-O6-C7-S8 75°; O6-C7-S8-O9 170°	3.48
5	H21-N1-S2-O3 -18°; N1-S2-C5-O6 -54°; S2-C5-O6-C7 -69°; C5-O6-C7-S8 122°; O6-C7-S8-O9 -53°; hydrogen bond N1-H···O9 2.05 Å	3.74